# Bond dissociation enthalpies of N=C(COc1ccccc1)c1ccc(N)cc1, calculated (isolated molecules, 298.15 K, machine-learned potential, ±3 kJ/mol)

bond: radicals formed, bond dissociation enthalpy (kJ/mol)
C-O: [CH2]C(=N)c1ccc(N)cc1 + [O]c1ccccc1, 244
C-C: N=[C]c1ccc(N)cc1 + [CH2]Oc1ccccc1, 358
C-H: N=C([CH]Oc1ccccc1)c1ccc(N)cc1 + [H], 364
N-H: [NH]c1ccc(C(=N)COc2ccccc2)cc1 + [H], 380
N-H: [N]=C(COc1ccccc1)c1ccc(N)cc1 + [H], 389
C-O: N=C(C[O])c1ccc(N)cc1 + [c]1ccccc1, 425
C-N: N=C(COc1ccccc1)c1cc[c]cc1 + [NH2], 441
C-C: N=[C]COc1ccccc1 + Nc1cc[c]cc1, 448
C-H: N=C(COc1ccccc1)c1[c]cc(N)cc1 + [H], 464
C-H: N=C(COc1[c]cccc1)c1ccc(N)cc1 + [H], 471
C-H: N=C(COc1c[c]ccc1)c1ccc(N)cc1 + [H], 471
C-H: N=C(COc1ccccc1)c1c[c]c(N)cc1 + [H], 473
C-H: N=C(COc1cc[c]cc1)c1ccc(N)cc1 + [H], 476